Electron affinities of radicals, calculated (gas phase, 298.15 K, ±0.4 kcal/mol)

radical	anion	electron affinity (kcal/mol)
[NH]c1ncsn1	[NH-]c1ncsn1	51.8